Electron affinities of radicals (calculated, gas phase, 298.15 K, from a machine-learned potential, ±2 kJ/mol)

radical                    anion                       electron affinity (kJ/mol)
CC(=O)[CH]N=CC(C)C         CC(=O)[CH-]N=CC(C)C         176
[CH2]C(=O)CN=CC(C)C        [CH2-]C(=O)CN=CC(C)C        192
[CH2]S(=O)(=O)c1cc(O)ccn1  [CH2-]S(=O)(=O)c1cc(O)ccn1  226
CS(=O)(=O)c1cc([O])ccn1    CS(=O)(=O)c1cc([O-])ccn1    352